Electron affinities of radicals (computed, gas phase, 298.15 K, ±2 kJ/mol)

radical: anion | electron affinity (kJ/mol)
C#CC(C)[NH]: C#CC(C)[NH-] | 105.8
[NH]CC1CCC(=O)O1: [NH-]CC1CCC(=O)O1 | 124.5
CCCOC(=O)[CH]C(C)(C)C: CCCOC(=O)[CH-]C(C)(C)C | 165.4
NCC1C[CH]C(=O)O1: NCC1C[CH-]C(=O)O1 | 175.5
[CH2]C(=O)OC1COC(S)C1: [CH2-]C(=O)OC1COC(S)C1 | 194.2
CN(C)CNS(=O)(=O)[CH]Cc1ccccc1: CN(C)CNS(=O)(=O)[CH-]Cc1ccccc1 | 198.9
[CH2]S(=O)C(C)(N)C#N: [CH2-]S(=O)C(C)(N)C#N | 221.4
CC(=O)OC1COC([S])C1: CC(=O)OC1COC([S-])C1 | 236.5
O=C([CH]Br)c1cccc(F)c1: O=C([CH-]Br)c1cccc(F)c1 | 244.2
[CH2]C(=O)OCNC(=O)C(C[N+](=O)[O-])C(C)=O: [CH2-]C(=O)OCNC(=O)C(C[N+](=O)[O-])C(C)=O | 262.3
O=C1[CH]CC([N+](=O)[O-])CC1[N+](=O)[O-]: O=C1[CH-]CC([N+](=O)[O-])CC1[N+](=O)[O-] | 274.8
[CH2]C(=O)C(C[N+](=O)[O-])C(=O)NCOC(C)=O: [CH2-]C(=O)C(C[N+](=O)[O-])C(=O)NCOC(C)=O | 288.0
[C]#CC(C)N: [C-]#CC(C)N | 289.5
CN(C)C[N]S(=O)(=O)CCc1ccccc1: CN(C)C[N-]S(=O)(=O)CCc1ccccc1 | 312.0
CC(=O)OCNC(=O)[C](C[N+](=O)[O-])C(C)=O: CC(=O)OCNC(=O)[C-](C[N+](=O)[O-])C(C)=O | 339.2
COC(=O)C1=CC=C(C#N)[N]1: COC(=O)c1ccc(C#N)[n-]1 | 349.2
CC(=O)OC[N]C(=O)C(C[N+](=O)[O-])C(C)=O: CC(=O)OC[N-]C(=O)C(C[N+](=O)[O-])C(C)=O | 371.2